Calculated heats of reaction (gas phase, 298.15 K, ±3 kJ/mol)

reaction,type,ΔH (kJ/mol),ΔG (kJ/mol),log10 K
CC(O)CF + CC=[N+]=[N-] = [N-]=[N+]=CCC(O)CF + C (methane),reverse of the exchange of groups with methane,-10,1,-0.2
CP(C)(=O)c1ccc([N+](=O)[O-])c(CO)c1 + O (water) = CP(C)(=O)c1cccc(CO)c1 + O[N+](=O)[O-] (nitric acid),reverse of the nitration of the aromatic ring with nitric acid,120,111,-19.4
N#Cc1cc(-c2cccc(Cl)c2)n[nH]1 + Cl (hydrogen chloride) = N#Cc1cc(-c2ccccc2)n[nH]1 + ClCl (chlorine),reverse of the chlorination of the aromatic ring,122,120,-20.9
CS(=O)C(CCBr)SC=CB(O)O = C=CC(SC=CB(O)O)S(C)=O + Br (hydrogen bromide),reverse of the addition of hydrogen bromide to the C=C bond,63,21,-3.7
FCCc1occc1Cl + Cl (hydrogen chloride) = FCCc1ccco1 + ClCl (chlorine),reverse of the chlorination of the aromatic ring,111,109,-19.1
CCC(C)(C)CC(=O)OCCl + Cl (hydrogen chloride) = CCC(C)(C)CC(=O)OC + ClCl (chlorine),reverse of the chlorination of a saturated carbon,121,116,-20.3
C=CCNC(=O)c1cc(C(C)C)ccc1Cl + Cl (hydrogen chloride) = C=CCNC(=O)c1cccc(C(C)C)c1 + ClCl (chlorine),reverse of the chlorination of the aromatic ring,113,110,-19.3
CC(C)(C)C1CC(Cl)CC(Br)O1 + Cl (hydrogen chloride) = CC(C)(C)C1CCCC(Br)O1 + ClCl (chlorine),reverse of the chlorination of a saturated carbon,130,128,-22.4
NCCCO + O[N+](=O)[O-] (nitric acid) = NCCCO[N+](=O)[O-] + O (water),reverse of the hydrolysis of the nitrate,-18,-16,2.7
COC(=O)CN(C)C(=O)C(Cl)CN + Cl (hydrogen chloride) = COC(=O)CN(C)C(=O)CCN + ClCl (chlorine),reverse of the chlorination of a saturated carbon,112,109,-19.0
OCC1NCCCC1Cl + Cl (hydrogen chloride) = OCC1CCCCN1 + ClCl (chlorine),reverse of the chlorination of a saturated carbon,132,129,-22.7